Relaxed molecules, calculated positions (Å). Atoms in the order of the SMILES, hydrogens last

# C=C[C@H](Br)N/C=C\C1CCC1

atom x y z
C1 3.211 -0.901 1.293
C2 2.576 -2.071 1.343
C3 1.108 -2.231 1.151
Br4 0.897 -3.817 -0.143
N5 0.452 -1.090 0.702
C6 -0.942 -1.041 0.704
C7 -1.655 -0.250 -0.103
C8 -1.030 0.629 -1.145
C9 -2.024 1.629 -1.782
C10 -1.548 2.697 -0.774
C11 -0.271 1.856 -0.552
H12 2.688 0.028 1.120
H13 4.280 -0.853 1.444
H14 3.118 -2.985 1.540
H15 0.613 -2.640 2.027
H16 0.891 -0.644 -0.090
H17 -1.411 -1.678 1.441
H18 -2.731 -0.254 0.005
H19 -0.456 0.024 -1.851
H20 -1.732 1.884 -2.799
H21 -3.075 1.350 -1.772
H22 -2.170 2.708 0.119
H23 -1.425 3.715 -1.134
H24 0.101 1.758 0.466
H25 0.538 2.177 -1.208

Bonds of each atom but hydrogen, with their lengths:
C1: C2 1.332, H12 1.080, H13 1.081
C2: C1 1.332, C3 1.489, H14 1.081
C3: C2 1.489, Br4 2.058, N5 1.391, H15 1.086
Br4: C3 2.058
N5: C3 1.391, C6 1.395, H16 1.009
C6: N5 1.395, C7 1.336, H17 1.081
C7: C6 1.336, C8 1.500, H18 1.081
C8: C7 1.500, C9 1.547, C11 1.560, H19 1.093
C9: C8 1.547, C10 1.544, H20 1.088, H21 1.087
C10: C9 1.544, C11 1.545, H22 1.088, H23 1.087
C11: C8 1.560, C10 1.545, H24 1.088, H25 1.090

Double bonds: C1=C2, C6=C7

Angles: C1–C2–C3 124°, C2–C3–Br4 105°, C2–C3–N5 115°, Br4–C3–N5 112°, C3–N5–C6 120°, N5–C6–C7 124°, C6–C7–C8 123°, C7–C8–C9 113°, C7–C8–C11 114°, C9–C8–C11 88°, C8–C9–C10 89°, C9–C10–C11 88°, C8–C11–C10 88°

# C=C(C)/C=C/C=C/C=C/F

atom x y z
C1 -0.780 -1.019 -3.644
C2 -0.009 -0.678 -2.598
C3 1.483 -0.583 -2.721
C4 -0.626 -0.391 -1.310
C5 0.037 -0.046 -0.188
C6 -0.620 0.229 1.067
C7 0.034 0.577 2.193
C8 -0.627 0.850 3.449
C9 0.048 1.186 4.546
F10 -0.581 1.432 5.705
H11 -1.854 -1.086 -3.546
H12 -0.349 -1.238 -4.611
H13 1.976 -1.270 -2.033
H14 1.829 0.423 -2.481
H15 1.800 -0.823 -3.733
H16 -1.708 -0.467 -1.270
H17 1.118 0.035 -0.205
H18 -1.701 0.146 1.088
H19 1.116 0.661 2.169
H20 -1.705 0.775 3.502
H21 1.121 1.289 4.623

Bonds of each atom but hydrogen, with their lengths:
C1: C2 1.343, H11 1.081, H12 1.081
C2: C1 1.343, C3 1.500, C4 1.457
C3: C2 1.500, H13 1.090, H14 1.091, H15 1.087
C4: C2 1.457, C5 1.348, H16 1.085
C5: C4 1.348, C6 1.443, H17 1.084
C6: C5 1.443, C7 1.348, H18 1.084
C7: C6 1.348, C8 1.445, H19 1.086
C8: C7 1.445, C9 1.331, H20 1.082
C9: C8 1.331, F10 1.341, H21 1.081
F10: C9 1.341

Double bonds: C1=C2, C4=C5, C6=C7, C8=C9

Angles: C1–C2–C3 122°, C1–C2–C4 120°, C3–C2–C4 119°, C2–C4–C5 125°, C4–C5–C6 123°, C5–C6–C7 124°, C6–C7–C8 124°, C7–C8–C9 122°, C8–C9–F10 121°

# CC(C)[C@H]1C=C1CF

atom x y z
C1 0.181 0.241 -1.874
C2 0.724 0.482 -0.469
C3 2.248 0.493 -0.472
C4 0.206 -0.575 0.485
C5 -0.042 -0.286 1.941
C6 -1.103 -0.415 1.208
C7 -2.561 -0.431 1.044
F8 -3.203 -0.190 2.244
H9 0.537 0.999 -2.572
H10 -0.909 0.255 -1.884
H11 0.507 -0.733 -2.244
H12 0.363 1.450 -0.111
H13 2.641 0.690 0.526
H14 2.632 -0.475 -0.799
H15 2.636 1.253 -1.149
H16 0.513 -1.587 0.210
H17 0.392 -0.109 2.907
H18 -2.874 0.337 0.335
H19 -2.889 -1.402 0.672

Bonds of each atom but hydrogen, with their lengths:
C1: C2 1.525, H9 1.090, H10 1.090, H11 1.092
C2: C1 1.525, C3 1.524, C4 1.515, H12 1.093
C3: C2 1.524, H13 1.091, H14 1.092, H15 1.089
C4: C2 1.515, C5 1.505, C6 1.504, H16 1.093
C5: C4 1.505, C6 1.296, H17 1.074
C6: C4 1.504, C5 1.296, C7 1.467
C7: C6 1.467, F8 1.382, H18 1.091, H19 1.090
F8: C7 1.382

Double bond: C5=C6

Angles: C1–C2–C3 111°, C1–C2–C4 110°, C3–C2–C4 110°, C2–C4–C5 122°, C2–C4–C6 122°, C5–C4–C6 51°, C4–C5–C6 64°, C4–C6–C5 65°, C4–C6–C7 144°, C5–C6–C7 151°, C6–C7–F8 111°

# CS(=O)(=O)CBC1CC1

atom x y z
C1 1.644 0.106 -1.756
S2 -0.052 0.017 -2.249
O3 -0.505 -1.328 -2.033
O4 -0.151 0.598 -3.557
C5 -0.876 1.078 -1.101
B6 -0.793 0.739 0.437
C7 -0.349 -0.578 1.048
C8 0.491 -0.450 2.338
C9 -0.897 -0.931 2.435
H10 1.981 1.137 -1.828
H11 2.189 -0.516 -2.462
H12 1.749 -0.280 -0.746
H13 -0.579 2.102 -1.331
H14 -1.930 0.997 -1.393
H15 -1.123 1.615 1.183
H16 -0.105 -1.428 0.429
H17 1.292 -1.166 2.438
H18 0.716 0.547 2.686
H19 -1.060 -1.983 2.610
H20 -1.641 -0.272 2.851

Bonds of each atom but hydrogen, with their lengths:
C1: S2 1.768, H10 1.087, H11 1.087, H12 1.086
S2: C1 1.768, O3 1.436, O4 1.435, C5 1.767
O3: S2 1.436
O4: S2 1.435
C5: S2 1.767, B6 1.577, H13 1.091, H14 1.097
B6: C5 1.577, C7 1.518, H15 1.197
C7: B6 1.518, C8 1.545, C9 1.533, H16 1.079
C8: C7 1.545, C9 1.472, H17 1.079, H18 1.080
C9: C7 1.533, C8 1.472, H19 1.079, H20 1.077

Double bonds: S2=O3, S2=O4

Angles: C1–S2–O3 108°, C1–S2–O4 107°, C1–S2–C5 104°, O3–S2–O4 120°, O3–S2–C5 109°, O4–S2–C5 108°, S2–C5–B6 119°, C5–B6–C7 126°, B6–C7–C8 115°, B6–C7–C9 117°, C8–C7–C9 57°, C7–C8–C9 61°, C7–C9–C8 62°

# C#CC[C@H]1C(=O)N[C@H]1Br

atom x y z
C1 3.073 -0.440 -0.643
C2 1.889 -0.655 -0.714
C3 0.447 -0.869 -0.790
C4 -0.330 0.367 -0.377
C5 -1.863 0.234 -0.358
O6 -2.708 -0.113 -1.132
N7 -1.909 0.692 0.942
C8 -0.486 0.746 1.121
Br9 0.195 -0.544 2.421
H10 4.118 -0.266 -0.581
H11 0.166 -1.717 -0.165
H12 0.163 -1.115 -1.814
H13 -0.014 1.229 -0.963
H14 -2.659 0.751 1.610
H15 -0.082 1.698 1.444

Bonds of each atom but hydrogen, with their lengths:
C1: C2 1.205, H10 1.061
C2: C1 1.205, C3 1.460
C3: C2 1.460, C4 1.517, H11 1.090, H12 1.091
C4: C3 1.517, C5 1.539, C8 1.553, H13 1.089
C5: C4 1.539, O6 1.197, N7 1.379
O6: C5 1.197
N7: C5 1.379, C8 1.435, H14 1.006
C8: C4 1.553, N7 1.435, Br9 1.954, H15 1.083
Br9: C8 1.954

Double bond: C5=O6
Triple bond: C1#C2

Angles: C1–C2–C3 178°, C2–C3–C4 112°, C3–C4–C5 116°, C3–C4–C8 121°, C5–C4–C8 85°, C4–C5–O6 136°, C4–C5–N7 91°, O6–C5–N7 133°, C5–N7–C8 96°, C4–C8–N7 88°, C4–C8–Br9 116°, N7–C8–Br9 114°

# C/C(O)=C/C(=O)O

atom x y z
C1 -1.766 -0.929 -0.727
C2 -0.600 -0.049 -0.446
O3 -0.559 1.029 -1.223
C4 0.331 -0.316 0.503
C5 1.430 0.594 0.706
O6 1.610 1.631 0.077
O7 2.283 0.219 1.674
H8 -1.732 -1.256 -1.765
H9 -2.687 -0.365 -0.589
H10 -1.769 -1.795 -0.073
H11 0.241 1.538 -0.959
H12 0.257 -1.202 1.110
H13 2.963 0.902 1.711

Bonds of each atom but hydrogen, with their lengths:
C1: C2 1.488, H8 1.089, H9 1.089, H10 1.085
C2: C1 1.488, O3 1.329, C4 1.356
O3: C2 1.329, H11 0.984
C4: C2 1.356, C5 1.441, H12 1.077
C5: C4 1.441, O6 1.226, O7 1.344
O6: C5 1.226
O7: C5 1.344, H13 0.964

Double bonds: C2=C4, C5=O6

Angles: C1–C2–O3 113°, C1–C2–C4 124°, O3–C2–C4 123°, C2–C4–C5 120°, C4–C5–O6 125°, C4–C5–O7 114°, O6–C5–O7 121°